Computed conformers of C[C@@H]1CC[C@@H](/N=C/c2ccccc2)CNCS1 (isolated molecules, atoms numbered as in the SMILES, hydrogens last, machine-learned potential, ±0.1 kcal/mol)

| conformer | shape | ΔE (kcal/mol) |
| --- | --- | --- |
| 1 | C4-C5-N6-C7 -128°; N6-C7-C8-C9 179° | 0.00 |
| 2 | C4-C5-N6-C7 -124°; N6-C7-C8-C9 -3° | 0.12 |
| 3 | C4-C5-N6-C7 -121°; N6-C7-C8-C9 179° | 1.24 |
| 4 | C4-C5-N6-C7 -120°; N6-C7-C8-C9 1° | 2.34 |
| 5 | C4-C5-N6-C7 64°; N6-C7-C8-C9 0° | 3.42 |